Computed positions (Å) and forces (eV/Å, ±0.009), distorted molecules. Atoms in the order of the SMILES, hydrogens last

C=C[C@H](c1ccc(Cl)cc1)[S@](C)=O:

Energy above the relaxed shape: 0.39 eV

C1: at (-2.37, -0.71, 2.50); force (-1.23, -1.39, 1.57)
C2: at (-1.35, -0.11, 1.98); force (2.87, 1.76, -0.60)
C3: at (-1.10, 0.10, 0.51); force (-2.35, -0.14, -0.43)
C4: at (0.22, -0.35, 0.01); force (-0.48, 0.25, 0.51)
C5: at (1.39, 0.13, 0.58); force (0.67, -0.33, -1.13)
C6: at (2.61, -0.28, 0.02); force (-0.08, 0.17, 0.21)
C7: at (2.65, -1.16, -1.04); force (-1.00, -0.70, -0.29)
Cl8: at (4.15, -1.71, -1.65); force (0.34, -0.02, -0.16)
C9: at (1.45, -1.68, -1.59); force (1.44, -0.50, -0.78)
C10: at (0.27, -1.25, -1.05); force (-1.34, -0.98, -1.13)
S11: at (-1.42, 1.94, 0.19); force (-1.21, -1.97, -0.46)
C12: at (-1.02, 1.92, -1.55); force (-0.96, -0.75, -0.45)
O13: at (-0.35, 2.65, 0.86); force (1.47, 1.21, 0.86)
H14: at (-2.42, -0.85, 3.59); force (-0.22, 0.14, -0.75)
H15: at (-3.10, -1.21, 1.88); force (-0.18, 0.12, 0.07)
H16: at (-0.54, 0.34, 2.60); force (-0.72, -0.38, -0.16)
H17: at (-1.98, -0.40, -0.02); force (1.19, 0.52, 0.28)
H18: at (1.40, 0.90, 1.31); force (-0.19, 0.23, 0.59)
H19: at (3.54, 0.10, 0.41); force (0.19, 0.12, 0.13)
H20: at (1.51, -2.42, -2.44); force (-0.19, 1.06, 1.21)
H21: at (-0.68, -1.65, -1.51); force (0.92, 0.60, 0.72)
H22: at (0.01, 1.61, -1.68); force (0.24, -0.01, -0.10)
H23: at (-1.18, 2.95, -1.85); force (0.07, 0.26, -0.34)
H24: at (-1.73, 1.24, -2.11); force (0.73, 0.74, 0.63)

NC(=O)CC[SiH3]:

Energy above the relaxed shape: 0.87 eV

N1: at (2.38, 0.98, -0.25); force (1.20, -5.50, -1.17)
C2: at (1.07, 0.68, -0.13); force (-1.14, 5.66, 1.55)
O3: at (0.33, 1.68, 0.17); force (0.82, -3.09, -0.88)
C4: at (0.58, -0.69, -0.24); force (1.94, -0.64, 1.50)
C5: at (-0.82, -0.81, -0.52); force (-4.77, 1.00, 0.02)
Si6: at (-2.04, 0.13, 0.74); force (0.36, -1.23, -2.65)
H7: at (3.03, 0.17, -0.40); force (-1.01, 1.70, 0.20)
H8: at (2.77, 1.85, -0.10); force (0.33, 2.10, 0.46)
H9: at (0.82, -1.21, 0.70); force (-0.01, 0.28, 0.08)
H10: at (1.10, -1.25, -0.95); force (1.30, -0.59, -1.27)
H11: at (-1.16, -1.84, -0.46); force (0.16, -0.12, -0.17)
H12: at (-1.09, -0.42, -1.51); force (0.24, -0.31, 0.33)
H13: at (-2.41, 1.44, 0.28); force (-0.35, 0.55, -0.23)
H14: at (-1.40, 0.20, 1.94); force (0.94, 0.09, 2.20)
H15: at (-3.24, -0.74, 0.85); force (-0.02, 0.11, 0.03)

N#CC[C@@H]1C=C[C@@H](C2CC2)C=C1:

Energy above the relaxed shape: 0.54 eV

N1: at (2.10, 4.00, 2.55); force (-3.51, -2.49, -0.47)
C2: at (1.14, 3.29, 2.43); force (3.93, 2.62, 0.67)
C3: at (0.06, 2.34, 2.28); force (0.82, -0.96, 0.63)
C4: at (0.54, 0.97, 1.71); force (-0.30, 1.07, -0.37)
C5: at (1.16, 1.16, 0.34); force (0.48, 0.84, 1.80)
C6: at (0.67, 0.57, -0.71); force (0.37, -0.97, -3.48)
C7: at (-0.47, -0.43, -0.75); force (1.45, 0.85, -0.33)
C8: at (-0.02, -1.75, -1.37); force (1.44, 0.16, 1.47)
C9: at (-1.03, -2.63, -1.99); force (-0.48, 0.99, -0.90)
C10: at (0.01, -1.87, -2.86); force (0.92, -2.65, 0.27)
C11: at (-1.04, -0.59, 0.59); force (0.93, 1.14, 1.09)
C12: at (-0.60, 0.03, 1.71); force (-0.43, -1.02, -1.01)
H13: at (-0.66, 2.77, 1.65); force (-1.20, 0.52, -1.01)
H14: at (-0.41, 2.16, 3.25); force (0.01, 0.13, 0.15)
H15: at (1.29, 0.63, 2.39); force (0.65, -0.37, 0.56)
H16: at (2.02, 1.84, 0.28); force (-0.35, -0.28, 0.00)
H17: at (1.21, 0.75, -1.71); force (-0.96, -0.30, 1.43)
H18: at (-1.20, -0.02, -1.44); force (-0.53, 0.11, -0.16)
H19: at (0.81, -2.24, -0.79); force (-1.02, 0.60, -0.80)
H20: at (-2.06, -2.25, -2.05); force (0.56, -0.31, 0.06)
H21: at (-0.92, -3.68, -1.88); force (0.01, -0.71, 0.02)
H22: at (0.83, -2.50, -3.32); force (-1.19, 1.04, 0.63)
H23: at (-0.38, -1.10, -3.46); force (-0.26, 0.94, -0.56)
H24: at (-1.84, -1.26, 0.66); force (-1.35, -1.11, 0.32)
H25: at (-1.07, -0.21, 2.66); force (0.04, 0.17, -0.03)

COc1ccc(/C=C/C(=O)OCN(C)C)cc1:

Energy above the relaxed shape: 0.68 eV

C1: at (0.77, 3.03, -6.17); force (0.01, -0.01, -0.01)
O2: at (1.03, 1.80, -5.52); force (0.00, 0.00, 0.00)
C3: at (0.63, 1.68, -4.23); force (-0.01, 0.02, -0.01)
C4: at (0.92, 0.46, -3.61); force (0.00, -0.04, 0.04)
C5: at (0.56, 0.24, -2.30); force (0.03, -0.01, -0.06)
C6: at (-0.11, 1.23, -1.56); force (-0.12, 0.20, 0.06)
C7: at (-0.51, 1.05, -0.17); force (1.33, -2.99, 0.54)
C8: at (-0.18, -0.11, 0.58); force (-5.68, 9.38, 2.42)
C9: at (-0.73, -0.01, 2.01); force (0.84, -0.90, -1.02)
O10: at (-1.36, 0.87, 2.54); force (0.26, -0.15, -0.55)
O11: at (-0.37, -1.14, 2.64); force (-0.12, -0.05, 0.38)
C12: at (-0.81, -1.24, 4.03); force (0.01, -0.02, -0.02)
N13: at (-0.38, -2.46, 4.60); force (0.03, -0.01, 0.06)
C14: at (-0.99, -3.63, 3.98); force (-0.01, 0.00, -0.01)
C15: at (1.06, -2.58, 4.70); force (-0.01, -0.03, 0.01)
C16: at (-0.40, 2.43, -2.20); force (0.00, 0.02, -0.05)
C17: at (-0.04, 2.67, -3.52); force (0.01, 0.01, 0.00)
H18: at (1.26, 3.85, -5.65); force (0.00, 0.00, 0.00)
H19: at (-0.31, 3.21, -6.23); force (-0.01, 0.00, 0.00)
H20: at (1.17, 2.93, -7.17); force (0.00, 0.00, 0.00)
H21: at (1.44, -0.30, -4.18); force (0.00, 0.02, 0.01)
H22: at (0.80, -0.71, -1.84); force (0.00, 0.01, -0.01)
H23: at (-1.08, 1.86, 0.28); force (0.06, -0.28, 0.25)
H24: at (0.31, -0.86, 0.29); force (3.39, -5.20, -1.99)
H25: at (-0.38, -0.39, 4.57); force (0.00, -0.01, 0.01)
H26: at (-1.89, -1.17, 4.03); force (0.00, 0.00, 0.01)
H27: at (-2.07, -3.50, 3.95); force (0.01, -0.01, 0.00)
H28: at (-0.76, -4.50, 4.58); force (0.00, 0.01, -0.01)
H29: at (-0.63, -3.80, 2.96); force (0.00, 0.00, 0.00)
H30: at (1.30, -3.45, 5.30); force (0.00, 0.01, -0.01)
H31: at (1.47, -1.70, 5.19); force (-0.01, 0.01, 0.00)
H32: at (1.55, -2.69, 3.72); force (0.00, 0.00, 0.00)
H33: at (-0.92, 3.21, -1.65); force (0.00, 0.00, -0.01)
H34: at (-0.28, 3.62, -3.98); force (0.00, 0.01, -0.01)

C[C@H](N)c1ccccc1:

Energy above the relaxed shape: 0.69 eV

C1: at (2.25, -0.71, -0.04); force (0.00, -0.03, 0.01)
C2: at (0.89, -1.06, 0.55); force (-0.01, 0.01, -0.02)
N3: at (0.47, -2.36, 0.01); force (-0.01, 0.00, 0.02)
C4: at (-0.14, -0.01, 0.19); force (0.05, -0.04, 0.01)
C5: at (-0.46, 0.99, 1.10); force (-0.22, 0.07, -0.39)
C6: at (-1.36, 2.00, 0.76); force (-1.56, 1.12, -1.58)
C7: at (-2.03, 2.11, -0.53); force (7.29, -8.19, 2.78)
C8: at (-1.63, 1.01, -1.41); force (-1.25, 2.05, 0.54)
C9: at (-0.73, 0.01, -1.07); force (-0.18, 0.37, 0.21)
H10: at (2.59, 0.25, 0.33); force (0.01, 0.01, 0.01)
H11: at (2.99, -1.47, 0.23); force (-0.01, 0.01, 0.00)
H12: at (2.18, -0.67, -1.13); force (0.01, 0.00, -0.01)
H13: at (0.98, -1.07, 1.64); force (0.00, 0.00, 0.01)
H14: at (1.16, -3.07, 0.26); force (0.00, 0.00, -0.01)
H15: at (-0.41, -2.65, 0.43); force (0.00, 0.00, -0.01)
H16: at (-0.01, 0.98, 2.09); force (-0.04, 0.05, 0.00)
H17: at (-1.60, 2.77, 1.48); force (0.12, -0.03, 0.22)
H18: at (-2.64, 2.80, -0.76); force (-4.22, 4.72, -1.61)
H19: at (-2.08, 1.02, -2.39); force (0.06, -0.19, -0.17)
H20: at (-0.49, -0.77, -1.78); force (-0.04, 0.04, -0.02)

C=COCC(=C)CCO:

Energy above the relaxed shape: 0.22 eV

C1: at (0.60, -0.23, 3.16); force (-0.01, 0.02, -0.08)
C2: at (1.02, -0.83, 2.05); force (-0.01, 0.02, 0.04)
O3: at (0.82, -0.43, 0.77); force (0.02, -0.04, -0.05)
C4: at (0.04, 0.75, 0.60); force (-0.05, 0.01, 0.01)
C5: at (-0.13, 0.99, -0.87); force (0.00, -0.02, -0.02)
C6: at (0.61, 1.92, -1.49); force (0.01, 0.02, -0.02)
C7: at (-1.14, 0.14, -1.61); force (0.04, 0.01, 0.09)
C8: at (-0.96, -1.36, -1.40); force (-1.06, -0.04, -0.42)
O9: at (0.26, -1.85, -1.84); force (3.14, 1.24, 2.71)
H10: at (0.02, 0.68, 3.17); force (0.01, -0.02, 0.01)
H11: at (0.85, -0.68, 4.11); force (0.01, -0.02, 0.03)
H12: at (1.61, -1.74, 2.07); force (0.01, -0.02, 0.00)
H13: at (0.57, 1.59, 1.07); force (0.01, 0.01, 0.01)
H14: at (-0.92, 0.62, 1.09); force (0.01, -0.01, 0.00)
H15: at (1.31, 2.52, -0.94); force (0.01, 0.00, 0.00)
H16: at (0.52, 2.09, -2.55); force (0.00, 0.00, 0.01)
H17: at (-2.14, 0.41, -1.26); force (0.00, 0.00, 0.01)
H18: at (-1.08, 0.37, -2.67); force (0.00, -0.01, -0.04)
H19: at (-1.67, -1.89, -2.04); force (-0.40, 0.14, 0.12)
H20: at (-1.18, -1.63, -0.37); force (0.11, -0.03, 0.04)
H21: at (0.93, -1.48, -1.12); force (-1.86, -1.27, -2.46)

C=CC[C@H](C=C)OC(=O)Cc1ccc(N)cc1:

Energy above the relaxed shape: 1.00 eV

C1: at (1.99, -0.42, 0.67); force (-0.28, -2.27, -0.94)
C2: at (1.88, -1.23, -0.44); force (0.74, 3.89, 1.25)
C3: at (1.92, -0.60, -1.81); force (0.33, -2.56, -0.84)
C4: at (0.63, -0.88, -2.55); force (-0.76, 1.67, -1.42)
C5: at (0.65, -0.34, -4.01); force (0.40, -0.87, 2.01)
C6: at (-0.16, 0.57, -4.51); force (0.31, -1.25, 1.87)
O7: at (-0.43, -0.19, -1.86); force (-0.55, -1.27, 0.47)
C8: at (-1.25, -1.00, -1.12); force (-1.26, 1.82, 1.00)
O9: at (-1.21, -2.20, -1.03); force (0.41, -0.14, -0.40)
C10: at (-2.26, -0.12, -0.29); force (4.89, 3.00, -1.57)
C11: at (-1.55, 0.31, 1.01); force (-0.54, -1.01, -0.74)
C12: at (-0.95, 1.55, 1.20); force (-1.06, 0.23, -1.89)
C13: at (-0.32, 1.84, 2.37); force (0.48, 0.90, 0.15)
C14: at (-0.22, 0.92, 3.38); force (0.67, 1.18, 1.46)
N15: at (0.47, 1.23, 4.56); force (-0.17, -1.26, 0.71)
C16: at (-0.81, -0.28, 3.20); force (-0.49, -4.15, 1.69)
C17: at (-1.46, -0.63, 2.02); force (0.26, 0.41, 0.29)
H18: at (1.95, -0.90, 1.64); force (0.02, 0.29, -0.06)
H19: at (2.08, 0.65, 0.64); force (0.01, 0.20, -0.22)
H20: at (1.79, -2.26, -0.34); force (-0.21, -1.57, 0.09)
H21: at (2.70, -1.08, -2.45); force (-0.30, 0.42, 0.62)
H22: at (2.10, 0.43, -1.77); force (0.20, 1.25, 0.15)
H23: at (0.38, -1.93, -2.58); force (0.07, -0.50, 0.11)
H24: at (1.43, -0.81, -4.55); force (0.39, -0.04, -0.65)
H25: at (-0.08, 0.85, -5.48); force (0.25, 0.90, -2.87)
H26: at (-0.94, 0.96, -3.94); force (-0.93, 0.64, 0.76)
H27: at (-2.45, 0.81, -0.88); force (-0.07, -0.83, 0.37)
H28: at (-3.10, -0.61, -0.09); force (-3.23, -2.11, 0.64)
H29: at (-1.05, 2.30, 0.40); force (0.21, -0.37, 0.56)
H30: at (0.10, 2.81, 2.51); force (0.34, 0.61, 0.08)
H31: at (0.20, 0.65, 5.38); force (0.26, 0.72, -1.04)
H32: at (0.52, 2.20, 4.79); force (-0.05, 0.41, 0.05)
H33: at (-0.72, -1.11, 4.04); force (-0.17, 1.81, -1.66)
H34: at (-1.86, -1.62, 1.90); force (-0.15, -0.16, -0.03)